**Calculated conformers of COC[C@H](CNC(C)=O)C(=O)O (gas phase, atoms numbered as in the SMILES, hydrogens last, from a machine-learned potential, ±0.1 kcal/mol)**

conformer: shape | ΔE (kcal/mol)
1: C1-O2-C3-C4 -176°; O2-C3-C4-C5 -171°; C3-C4-C5-N6 -68°; C4-C5-N6-C7 92°; C5-N6-C7-C8 -180°; hydrogen bond O12-H···O2 1.76 Å | 0.00
2: C1-O2-C3-C4 176°; O2-C3-C4-C5 62°; C3-C4-C5-N6 169°; C4-C5-N6-C7 -76°; C5-N6-C7-C8 175° | 2.81
3: C1-O2-C3-C4 161°; O2-C3-C4-C5 -66°; C3-C4-C5-N6 -75°; C4-C5-N6-C7 97°; C5-N6-C7-C8 180° | 3.01
4: C1-O2-C3-C4 172°; O2-C3-C4-C5 50°; C3-C4-C5-N6 -75°; C4-C5-N6-C7 -133°; C5-N6-C7-C8 180°; hydrogen bond N6-H···O2 2.10 Å | 3.33
5: C1-O2-C3-C4 -172°; O2-C3-C4-C5 -175°; C3-C4-C5-N6 69°; C4-C5-N6-C7 -97°; C5-N6-C7-C8 179° | 4.46